## Computed bond dissociation enthalpies (gas phase, 298.15 K, some bonds left out, ±0.5 kcal/mol)

### COC=CS(C)(=O)=O

bond,radicals formed,bond dissociation enthalpy (kcal/mol)
C-O,[CH3] + CS(=O)(=O)C=C[O],70.2
C-O,C[O] + [CH]=CS(C)(=O)=O,103.5
C-S,[CH]=COC + C[S](=O)=O,84.2
C-S,COC=C[S](=O)=O + [CH3],72.1
C-H,[CH2]OC=CS(C)(=O)=O + [H],99.7
C-H,CO[C]=CS(C)(=O)=O + [H],110.5
C-H,COC=[C]S(C)(=O)=O + [H],113.2
C-H,[CH2]S(=O)(=O)C=COC + [H],103.9

### C#Cc1cnccc1C

bond,radicals formed,bond dissociation enthalpy (kcal/mol)
C-C,[C]#C + Cc1[c]cncc1,140.7
C-C,C#Cc1[c]ccnc1 + [CH3],105.7
C-H,[C]#Cc1cnccc1C + [H],130.9
C-H,C#Cc1[c]nccc1C + [H],108.2
C-H,C#Cc1cn[c]cc1C + [H],107.6
C-H,C#Cc1cnc[c]c1C + [H],113.3
C-H,C#Cc1cnccc1[CH2] + [H],90.5

### CC#CC[SiH3]

bond,radicals formed,bond dissociation enthalpy (kcal/mol)
C-C,[CH3] + [C]#CC[SiH3],124.0
C-C,[C]#CC + [CH2][SiH3],122.8
C-Si,[CH2]C#CC + [SiH3],75.8
C-H,[CH2]C#CC[SiH3] + [H],90.4
C-H,CC#C[CH][SiH3] + [H],87.8
Si-H,CC#CC[SiH2] + [H],92.6

### C=CCSCS(C)(=O)=O

bond,radicals formed,bond dissociation enthalpy (kcal/mol)
C-C,[CH]=C + [CH2]SCS(C)(=O)=O,97.3
C-S,[CH2]C=C + CS(=O)(=O)C[S],64.2
C-S,C=CC[S] + [CH2]S(C)(=O)=O,79.5
C-S,[CH2]SCC=C + C[S](=O)=O,66.4
C-S,C=CCSC[S](=O)=O + [CH3],72.3
C-H,[CH]=CCSCS(C)(=O)=O + [H],112.4
C-H,C=[C]CSCS(C)(=O)=O + [H],109.4
C-H,C=C[CH]SCS(C)(=O)=O + [H],85.2
C-H,C=CCS[CH]S(C)(=O)=O + [H],95.0
C-H,[CH2]S(=O)(=O)CSCC=C + [H],104.8

### SC1CCN(Br)C1

bond,radicals formed,bond dissociation enthalpy (kcal/mol)
C-S,[SH] + BrN1C[CH]CC1,72.1
Br-N,SC1CC[N]C1 + [Br],44.9
S-H,[S]C1CCN(Br)C1 + [H],87.3
C-H,S[C]1CCN(Br)C1 + [H],92.1
C-H,SC1[CH]CN(Br)C1 + [H],96.5

### O=C(O)C1CCNN1

bond,radicals formed,bond dissociation enthalpy (kcal/mol)
C-O,O=[C]C1CCNN1 + [OH],110.2
C-C,O=[C]O + [CH]1CCNN1,87.1
C-H,O=C(O)[C]1CCNN1 + [H],82.0
C-H,O=C(O)C1[CH]CNN1 + [H],99.0
C-H,O=C(O)C1C[CH]NN1 + [H],94.0
N-H,O=C(O)C1CC[N]N1 + [H],79.4
N-H,O=C(O)C1CCN[N]1 + [H],78.4